Computed reaction energies (gas phase, 298.15 K, machine-learned potential, ±0.6 kcal/mol):

reaction	heat of reaction (kcal/mol)
CC(Br)N1CCOC(Cl)C1 ⇌ C=CN1CCOC(Cl)C1 + Br	20.7
ClC1CN(C2CC=CCC2)CCO1 ⇌ C=CN1CCOC(Cl)C1 + C=CC=C	34.5
ClCCN1CCOC(Cl)C1 ⇌ C=CN1CCOC(Cl)C1 + Cl	9.4
C=CN1C=COCC1 + Cl ⇌ C=CN1CCOC(Cl)C1	-11.1